**Calculated conformers (isolated molecules, atoms numbered as in the SMILES, hydrogens last, from a machine-learned potential, ±0.1 kcal/mol)**

**C[C@@H]1CC[C@H]2[C@@H]1CCC[C@@H]2[N+](=O)[O-]**

conformer	shape	relative energy (kcal/mol)
1	C9-C10-N11-O12 69°; C4 on C5 axial; C2 on C6 equatorial; N11 on C10 axial	0.00
2	C9-C10-N11-O12 -61°; C4 on C5 equatorial; C2 on C6 axial; N11 on C10 equatorial	1.65
3	C9-C10-N11-O12 122°	2.84
4	C9-C10-N11-O12 -63°	3.21

**C[C@@H]1CC[C@H]2[C@@H]1CCC[C@H]2[N+](=O)[O-]**

conformer	shape	relative energy (kcal/mol)
1	C9-C10-N11-O12 -160°; C4 on C5 axial; C2 on C6 equatorial; N11 on C10 equatorial	0.00
2	C9-C10-N11-O12 35°	6.53
3	C9-C10-N11-O12 46°	7.35

**C[C@@H]1CC[C@@H]2[C@@H]1O[C@H]1CSC[C@H](C[C@H](O)CP(C)C)[C@@H]21**

conformer	shape	relative energy (kcal/mol)
1	C11-C12-C13-C14 61°; C12-C13-C14-O15 180°; C13-C14-O15-H40 -173°; C13-C14-C16-P17 179°; C14-C16-P17-C18 -174°	0.00
2	C11-C12-C13-C14 68°; C12-C13-C14-O15 -174°; C13-C14-O15-H40 -172°; C13-C14-C16-P17 -180°; C14-C16-P17-C18 84°	0.08
3	C11-C12-C13-C14 57°; C12-C13-C14-O15 -177°; C13-C14-O15-H40 -74°; C13-C14-C16-P17 66°; C14-C16-P17-C18 161°	0.15
4	C11-C12-C13-C14 101°; C12-C13-C14-O15 65°; C13-C14-O15-H40 -169°; C13-C14-C16-P17 -180°; C14-C16-P17-C18 83°	0.16
5	C11-C12-C13-C14 177°; C12-C13-C14-O15 -55°; C13-C14-O15-H40 -164°; C13-C14-C16-P17 180°; C14-C16-P17-C18 -180°	0.29